Conformers, calculated (gas phase, atoms numbered as in the SMILES, hydrogens last, machine-learned potential, ±0.1 kcal/mol)

[N-]=[N+]=N[C@H]1CCC[C@@H](C=O)C1

conformer: shape, ΔE (kcal/mol)
1: N2-N3-C4-C5 48°; C7-C8-C9-O10 -14°; N3 on C4 axial; C9 on C8 axial, 0.00
2: N2-N3-C4-C5 64°; C7-C8-C9-O10 1°; N3 on C4 equatorial; C9 on C8 equatorial, 0.07
3: N2-N3-C4-C5 174°; C7-C8-C9-O10 121°; N3 on C4 equatorial; C9 on C8 equatorial, 0.08
4: N2-N3-C4-C5 -63°; C7-C8-C9-O10 124°; N3 on C4 equatorial; C9 on C8 equatorial, 0.14
5: N2-N3-C4-C5 -61°; C7-C8-C9-O10 -119°; N3 on C4 equatorial; C9 on C8 equatorial, 0.67

CC[C@H]1CC[C@H](c2ccc(Cl)cc2)C1=O

1: C1-C2-C3-C4 66°; C5-C6-C7-C8 3°, 0.00
2: C1-C2-C3-C4 -58°; C5-C6-C7-C8 -176°, 0.40
3: C1-C2-C3-C4 165°; C5-C6-C7-C8 0°, 0.76

CC[C@H]1CC[C@@H](c2ccc(Cl)cc2)C1=O

1: C1-C2-C3-C4 64°; C5-C6-C7-C8 -174°, 0.00
2: C1-C2-C3-C4 -59°; C5-C6-C7-C8 6°, 0.05
3: C1-C2-C3-C4 75°; C5-C6-C7-C8 -103°, 0.41
4: C1-C2-C3-C4 74°; C5-C6-C7-C8 0°, 0.49
5: C1-C2-C3-C4 -55°; C5-C6-C7-C8 -2°, 0.82

CCS(=O)(=O)[C@H]1C[C@H]2CCC[C@H]2C[C@H]1C(=O)OC

1: C1-C2-S3-O4 47°; C2-S3-C6-C7 128°; C13-C14-C15-O16 168°; C14-C15-O17-C18 179°; S3 on C6 axial; C9 on C8 axial; C11 on C12 equatorial; C15 on C14 equatorial, 0.00
2: C1-C2-S3-O4 -67°; C2-S3-C6-C7 127°; C13-C14-C15-O16 168°; C14-C15-O17-C18 179°; S3 on C6 axial; C9 on C8 axial; C11 on C12 equatorial; C15 on C14 equatorial, 0.01
3: C1-C2-S3-O4 52°; C2-S3-C6-C7 175°; C13-C14-C15-O16 40°; C14-C15-O17-C18 -172°, 1.35
4: C1-C2-S3-O4 65°; C2-S3-C6-C7 173°; C13-C14-C15-O16 40°; C14-C15-O17-C18 -173°, 1.35